# Effects of one substituent (calculated, gas phase, 298.15 K, ±0.6 kcal/mol)

## Bond dissociation enthalpy

| substituent | molecule | product | bond dissociation enthalpy (kcal/mol) |
| --- | --- | --- | --- |
| tert-butyl | CC(CC#N)CC(C)(C)C | C[C](CC#N)CC(C)(C)C + [H] | 95.7 |
| methylthio | CSCC(C)CC#N | CSC[C](C)CC#N + [H] | 96.7 |
| benzyl | CC(CC#N)CCc1ccccc1 | C[C](CC#N)CCc1ccccc1 + [H] | 96.8 |
| mercapto | CC(CS)CC#N | C[C](CS)CC#N + [H] | 96.8 |
| nitro | CC(CC#N)C[N+](=O)[O-] | C[C](CC#N)C[N+](=O)[O-] + [H] | 97.1 |
| chloro | CC(CCl)CC#N | C[C](CCl)CC#N + [H] | 97.1 |
| aminomethyl | CC(CC#N)CCN | C[C](CC#N)CCN + [H] | 97.6 |
| cyclopropyl | CC(CC#N)CC1CC1 | C[C](CC#N)CC1CC1 + [H] | 97.7 |
| acetoxy | CC(=O)OCC(C)CC#N | C[C](CC#N)COC(C)=O + [H] | 97.8 |
| acetyl | CC(=O)CC(C)CC#N | C[C](CC#N)CC(C)=O + [H] | 98.0 |
| H | CC(C)CC#N | C[C](C)CC#N + [H] | 98.0 |
| ethyl | CCCC(C)CC#N | CCC[C](C)CC#N + [H] | 98.3 |
| methoxycarbonyl | COC(=O)CC(C)CC#N | COC(=O)C[C](C)CC#N + [H] | 98.5 |
| carboxy | CC(CC#N)CC(=O)O | C[C](CC#N)CC(=O)O + [H] | 98.5 |
| amino | CC(CN)CC#N | C[C](CN)CC#N + [H] | 98.5 |
| phenyl | CC(CC#N)Cc1ccccc1 | C[C](CC#N)Cc1ccccc1 + [H] | 98.6 |
| vinyl | C=CCC(C)CC#N | C=CC[C](C)CC#N + [H] | 98.7 |
| formyl | CC(CC#N)CC=O | C[C](CC#N)CC=O + [H] | 98.9 |
| ethynyl | C#CCC(C)CC#N | C#CC[C](C)CC#N + [H] | 99.4 |
| cyano | CC(CC#N)CC#N | C[C](CC#N)CC#N + [H] | 99.6 |

| substituent | molecule | product | bond dissociation enthalpy (kcal/mol) |
| --- | --- | --- | --- |
| isopropenyl | C=C(C)C(CN)Cc1ccc(C)cc1 | C=C(C)[CH]CN + [CH2]c1ccc(C)cc1 | 64.9 |
| amino | Cc1ccc(CC(N)CN)cc1 | [CH2]c1ccc(C)cc1 + N[CH]CN | 70.2 |
| trimethylsilyl | Cc1ccc(CC(CN)[Si](C)(C)C)cc1 | [CH2]c1ccc(C)cc1 + C[Si](C)(C)[CH]CN | 72.8 |
| hydroxy | Cc1ccc(CC(O)CN)cc1 | [CH2]c1ccc(C)cc1 + NC[CH]O | 73.8 |
| allyl | C=CCC(CN)Cc1ccc(C)cc1 | C=CC[CH]CN + [CH2]c1ccc(C)cc1 | 77.0 |
| H | Cc1ccc(CCCN)cc1 | [CH2]c1ccc(C)cc1 + [CH2]CN | 77.7 |
| hydroxymethyl | Cc1ccc(CC(CN)CO)cc1 | [CH2]c1ccc(C)cc1 + NC[CH]CO | 78.2 |
| propargyl | C#CCC(CN)Cc1ccc(C)cc1 | C#CC[CH]CN + [CH2]c1ccc(C)cc1 | 78.7 |
| acetoxy | CC(=O)OC(CN)Cc1ccc(C)cc1 | CC(=O)O[CH]CN + [CH2]c1ccc(C)cc1 | 79.7 |
| fluoro | Cc1ccc(CC(F)CN)cc1 | [CH2]c1ccc(C)cc1 + NC[CH]F | 80.0 |

## Deprotonation enthalpy

| substituent | molecule | product | deprotonation enthalpy (kcal/mol) |
| --- | --- | --- | --- |
| dihydroxyboryl | O=CCCC(=O)B(O)O | O=C[CH-]CC(=O)B(O)O | 334.4 |
| 4-cyanophenyl | N#Cc1ccc(C(=O)CCC=O)cc1 | N#Cc1ccc(C(=O)C[CH-]C=O)cc1 | 342.1 |
| carbamoyl | NC(=O)C(=O)CCC=O | NC(=O)C(=O)C[CH-]C=O | 343.0 |
| cyano | N#CC(=O)CCC=O | N#CC(=O)C[CH-]C=O | 345.7 |
| 4-chlorophenyl | O=CCCC(=O)c1ccc(Cl)cc1 | O=C[CH-]CC(=O)c1ccc(Cl)cc1 | 346.6 |
| 2-oxopropyl | CC(=O)CC(=O)CCC=O | CC(=O)CC(=O)C[CH-]C=O | 347.3 |
| 4-fluorophenyl | O=CCCC(=O)c1ccc(F)cc1 | O=C[CH-]CC(=O)c1ccc(F)cc1 | 347.5 |
| hydroxymethyl | O=CCCC(=O)CO | O=C[CH-]CC(=O)CO | 348.3 |
| dimethylphosphino | CP(C)C(=O)CCC=O | CP(C)C(=O)C[CH-]C=O | 350.8 |
| chloro | O=CCCC(=O)Cl | O=C[CH-]CC(=O)Cl | 351.5 |
| vinyl | C=CC(=O)CCC=O | C=CC(=O)C[CH-]C=O | 352.0 |
| isopropenyl | C=C(C)C(=O)CCC=O | C=C(C)C(=O)C[CH-]C=O | 352.9 |
| dimethylamino | CN(C)C(=O)CCC=O | CN(C)C(=O)C[CH-]C=O | 353.4 |
| cyclopropyl | O=CCCC(=O)C1CC1 | O=C[CH-]CC(=O)C1CC1 | 353.7 |
| cyclobutyl | O=CCCC(=O)C1CCC1 | O=C[CH-]CC(=O)C1CCC1 | 353.8 |
| fluoro | O=CCCC(=O)F | O=C[CH-]CC(=O)F | 354.0 |
| methyl | CC(=O)CCC=O | CC(=O)C[CH-]C=O | 354.4 |
| ethyl | CCC(=O)CCC=O | CCC(=O)C[CH-]C=O | 354.4 |
| 2-furyl | O=CCCC(=O)c1ccco1 | O=C[CH-]CC(=O)c1ccco1 | 357.1 |
| propynyl | CC#CC(=O)CCC=O | CC#CC(=O)C[CH-]C=O | 359.3 |